**Conformers of C[C@@H]1C[C@@H]2CC[C@H](S(C)(=O)=O)[C@H](N)CC[C@H]2O[C@H]1C (computed, gas phase, atoms numbered as in the SMILES, hydrogens last, ±0.4 kJ/mol)**

| conformer | shape | relative energy (kJ/mol) |
| --- | --- | --- |
| 1 | C6-C7-S8-C9 172°; C7-C12-N13-H36 176°; C1 on C2 equatorial; C5 on C4 equatorial; C15 on C16 equatorial; C19 on C18 equatorial; hydrogen bond N13-H···O10 2.16 Å | 0.00 |
| 2 | C6-C7-S8-C9 -41°; C7-C12-N13-H36 -154°; C1 on C2 equatorial; C5 on C4 equatorial; C15 on C16 equatorial; C19 on C18 equatorial | 3.40 |
| 3 | C6-C7-S8-C9 -56°; C7-C12-N13-H36 -80°; C1 on C2 equatorial; C5 on C4 equatorial; C15 on C16 equatorial; C19 on C18 equatorial | 3.44 |
| 4 | C6-C7-S8-C9 175°; C7-C12-N13-H36 40°; C1 on C2 equatorial; C5 on C4 equatorial; C15 on C16 equatorial; C19 on C18 equatorial; hydrogen bond N13-H···O10 2.16 Å | 4.85 |
| 5 | C6-C7-S8-C9 66°; C7-C12-N13-H36 52°; C1 on C2 equatorial; C5 on C4 equatorial; C15 on C16 equatorial; C19 on C18 equatorial | 7.59 |